# Bond lengths and angles, calculated (isolated molecules, atoms numbered as in the SMILES, hydrogens last)

## CC(=O)N[C@@H](C)CCC(C)C

| bond | length (Å) |
| --- | --- |
| C1-C2 | 1.510 |
| C2=O3 | 1.220 |
| C2-N4 | 1.357 |
| N4-C5 | 1.454 |
| C5-C6 | 1.521 |
| C5-C7 | 1.528 |
| C7-C8 | 1.525 |
| C8-C9 | 1.529 |
| C9-C10 | 1.523 |
| C9-C11 | 1.524 |
| C1-H12 | 1.088 |
| C1-H13 | 1.088 |
| C1-H14 | 1.087 |
| N4-H15 | 1.005 |
| C5-H16 | 1.089 |
| C6-H17 | 1.089 |
| C6-H18 | 1.092 |
| C6-H19 | 1.089 |
| C7-H20 | 1.092 |
| C7-H21 | 1.095 |
| C8-H22 | 1.095 |
| C8-H23 | 1.094 |
| C9-H24 | 1.092 |
| C10-H25 | 1.090 |
| C10-H26 | 1.093 |
| C10-H27 | 1.090 |
| C11-H28 | 1.090 |
| C11-H29 | 1.093 |
| C11-H30 | 1.090 |

| angle | value (degrees) |
| --- | --- |
| C1-C2-O3 | 121.5 |
| C1-C2-N4 | 115.5 |
| O3-C2-N4 | 123.0 |
| C2-N4-C5 | 123.5 |
| N4-C5-C6 | 109.6 |
| N4-C5-C7 | 111.1 |
| C6-C5-C7 | 111.2 |
| C5-C7-C8 | 114.5 |
| C7-C8-C9 | 115.5 |
| C8-C9-C10 | 109.5 |
| C8-C9-C11 | 111.9 |
| C10-C9-C11 | 110.3 |

## C=C(C)[C@@H](N)C(=O)NCc1ccc(C#N)cc1

| bond | length (Å) |
| --- | --- |
| C1=C2 | 1.334 |
| C2-C3 | 1.498 |
| C2-C4 | 1.515 |
| C4-N5 | 1.460 |
| C4-C6 | 1.533 |
| C6=O7 | 1.222 |
| C6-N8 | 1.348 |
| N8-C9 | 1.449 |
| C9-C10 | 1.508 |
| C10:C11 | 1.392 |
| C11:C12 | 1.389 |
| C12:C13 | 1.394 |
| C13-C14 | 1.435 |
| C14#N15 | 1.158 |
| C13:C16 | 1.398 |
| C16:C17 | 1.386 |
| C17:C10 | 1.398 |
| C1-H18 | 1.080 |
| C1-H19 | 1.081 |
| C3-H20 | 1.091 |
| C3-H21 | 1.090 |
| C3-H22 | 1.088 |
| C4-H23 | 1.094 |
| N5-H24 | 1.012 |
| N5-H25 | 1.011 |
| N8-H26 | 1.008 |
| C9-H27 | 1.089 |
| C9-H28 | 1.089 |
| C11-H29 | 1.082 |
| C12-H30 | 1.080 |
| C16-H31 | 1.080 |
| C17-H32 | 1.082 |

| angle | value (degrees) |
| --- | --- |
| C1-C2-C3 | 123.0 |
| C1-C2-C4 | 121.8 |
| C3-C2-C4 | 115.3 |
| C2-C4-N5 | 111.9 |
| C2-C4-C6 | 107.8 |
| N5-C4-C6 | 110.5 |
| C4-C6-O7 | 121.5 |
| C4-C6-N8 | 114.4 |
| O7-C6-N8 | 124.0 |
| C6-N8-C9 | 122.0 |
| N8-C9-C10 | 112.7 |
| C9-C10-C11 | 120.8 |
| C9-C10-C17 | 119.8 |
| C11-C10-C17 | 119.3 |

## CS(=O)(=O)c1nnc(O[C@@H](Cl)c2nnsn2)c(C(F)(F)F)n1

| bond | length (Å) |
| --- | --- |
| C1-S2 | 1.758 |
| S2=O3 | 1.428 |
| S2=O4 | 1.428 |
| S2-C5 | 1.796 |
| C5:N6 | 1.311 |
| N6:N7 | 1.344 |
| N7:C8 | 1.311 |
| C8-O9 | 1.340 |
| O9-C10 | 1.409 |
| C10-Cl11 | 1.780 |
| C10-C12 | 1.492 |
| C12:N13 | 1.364 |
| N13:N14 | 1.297 |
| N14:S15 | 1.651 |
| S15:N16 | 1.612 |
| C8:C17 | 1.417 |
| C17-C18 | 1.520 |
| C18-F19 | 1.331 |
| C18-F20 | 1.333 |
| C18-F21 | 1.318 |
| C17:N22 | 1.303 |
| N22:C5 | 1.345 |
| N16:C12 | 1.316 |
| C1-H23 | 1.088 |
| C1-H24 | 1.085 |
| C1-H25 | 1.085 |
| C10-H26 | 1.085 |

| angle | value (degrees) |
| --- | --- |
| C1-S2-O3 | 109.1 |
| C1-S2-O4 | 109.1 |
| C1-S2-C5 | 103.4 |
| O3-S2-O4 | 120.9 |
| O3-S2-C5 | 106.5 |
| O4-S2-C5 | 106.3 |
| S2-C5-N6 | 118.4 |
| S2-C5-N22 | 114.1 |
| N6-C5-N22 | 127.5 |
| C5-N6-N7 | 117.7 |
| N6-N7-C8 | 118.2 |
| N7-C8-O9 | 120.5 |
| N7-C8-C17 | 121.9 |
| O9-C8-C17 | 117.6 |

## CC#C[C@@H]1C[C@@H]1/C=C/C#N

| bond | length (Å) |
| --- | --- |
| C1-C2 | 1.459 |
| C2#C3 | 1.207 |
| C3-C4 | 1.436 |
| C4-C5 | 1.502 |
| C5-C6 | 1.500 |
| C6-C7 | 1.470 |
| C7=C8 | 1.340 |
| C8-C9 | 1.428 |
| C9#N10 | 1.159 |
| C6-C4 | 1.540 |
| C1-H11 | 1.089 |
| C1-H12 | 1.088 |
| C1-H13 | 1.088 |
| C4-H14 | 1.080 |
| C5-H15 | 1.080 |
| C5-H16 | 1.079 |
| C6-H17 | 1.080 |
| C7-H18 | 1.083 |
| C8-H19 | 1.080 |

| angle | value (degrees) |
| --- | --- |
| C1-C2-C3 | 179.6 |
| C2-C3-C4 | 178.4 |
| C3-C4-C5 | 119.6 |
| C3-C4-C6 | 119.7 |
| C5-C4-C6 | 59.1 |
| C4-C5-C6 | 61.7 |
| C5-C6-C7 | 122.9 |
| C5-C6-C4 | 59.2 |
| C7-C6-C4 | 120.6 |
| C6-C7-C8 | 125.7 |
| C7-C8-C9 | 121.4 |
| C8-C9-N10 | 178.9 |

## N#C[C@@]1(S(=O)(=O)C2CC2)C[C@@H](Br)[C@@H](Cl)[C@H](Cl)O[C@@](N)(S(N)(=O)=O)C1

| bond | length (Å) |
| --- | --- |
| N1#C2 | 1.157 |
| C2-C3 | 1.473 |
| C3-S4 | 1.859 |
| S4=O5 | 1.429 |
| S4=O6 | 1.440 |
| S4-C7 | 1.742 |
| C7-C8 | 1.508 |
| C8-C9 | 1.491 |
| C3-C10 | 1.547 |
| C10-C11 | 1.540 |
| C11-Br12 | 1.949 |
| C11-C13 | 1.533 |
| C13-Cl14 | 1.774 |
| C13-C15 | 1.520 |
| C15-Cl16 | 1.791 |
| C15-O17 | 1.400 |
| O17-C18 | 1.430 |
| C18-N19 | 1.416 |
| C18-S20 | 1.853 |
| S20-N21 | 1.617 |
| S20=O22 | 1.428 |
| S20=O23 | 1.423 |
| C18-C24 | 1.527 |
| C24-C3 | 1.549 |
| C9-C7 | 1.510 |
| C7-H25 | 1.080 |
| C8-H26 | 1.079 |
| C8-H27 | 1.080 |
| C9-H28 | 1.078 |
| C9-H29 | 1.079 |
| C10-H30 | 1.091 |
| C10-H31 | 1.089 |
| C11-H32 | 1.086 |
| C13-H33 | 1.090 |
| C15-H34 | 1.085 |
| N19-H35 | 1.011 |
| N19-H36 | 1.014 |
| N21-H37 | 1.011 |
| N21-H38 | 1.007 |
| C24-H39 | 1.089 |
| C24-H40 | 1.092 |

| angle | value (degrees) |
| --- | --- |
| N1-C2-C3 | 173.3 |
| C2-C3-S4 | 101.3 |
| C2-C3-C10 | 111.9 |
| C2-C3-C24 | 105.5 |
| S4-C3-C10 | 103.2 |
| S4-C3-C24 | 114.7 |
| C10-C3-C24 | 118.9 |
| C3-S4-O5 | 105.9 |
| C3-S4-O6 | 107.8 |
| C3-S4-C7 | 105.0 |
| O5-S4-O6 | 118.8 |
| O5-S4-C7 | 109.4 |
| O6-S4-C7 | 109.0 |
| S4-C7-C8 | 120.2 |